Geometry and vibrations of Nc1ccc(/C=C/C(=O)Cc2ccncc2)cc1, C15H14N2O (computed, isolated molecules, Å, at the energy minimum)

Harmonic vibrations (cm^-1): 18, 26, 34, 59, 91, 99, 138, 169, 198, 265, 295, 315, 324, 360, 384, 397, 415, 453, 480, 501, 534, 548, 577, 584, 652, 676, 690, 736, 749, 802, 810, 825, 831, 851, 863, 871, 890, 908, 956, 963, 974, 984, 1002, 1006, 1008, 1030, 1086, 1093, 1106, 1147, 1158, 1198, 1227, 1235, 1244, 1258, 1281, 1300, 1317, 1319, 1337, 1359, 1363, 1376, 1447, 1473, 1480, 1531, 1559, 1609, 1623, 1646, 1653, 1668, 1677, 1713, 3061, 3115, 3158, 3166, 3169, 3174, 3174, 3183, 3184, 3186, 3193, 3198, 3577, 3683
Zero-point energy: 161.6 kcal/mol
Entropy at 298.15 K (vibrations below 60 cm^-1 counted as 60): 531.8 J/(mol K)
Rotational constants (GHz): 0.701, 0.206, 0.174

32
Nc1ccc(/C=C/C(=O)Cc2ccncc2)cc1 C15H14N2O
H -0.23 0.85 -3.02
H 4.27 0.17 -1.87
C -0.34 -2.14 0.71
C -0.54 -3.12 1.67
N -1.81 -3.98 3.55
H -2.81 0.00 1.59
C -1.14 -1.00 0.65
C -2.37 -1.84 2.56
H -2.23 1.54 0.17
C -1.56 -2.98 2.62
C 2.27 0.86 -2.25
H -0.09 -0.27 -1.07
H -0.13 2.58 -3.37
H 0.09 -4.00 1.70
C -0.05 1.83 -2.58
H 1.06 3.71 -0.91
C -2.16 -0.87 1.60
C 1.34 1.86 -1.98
C 3.02 2.89 -0.62
C -0.87 0.00 -0.37
H -3.17 -1.72 3.29
C -1.47 1.20 -0.51
C -1.11 2.17 -1.55
N 3.92 1.93 -0.86
H 0.46 -2.26 -0.01
C 3.53 0.94 -1.67
O -1.65 3.27 -1.58
H 2.02 0.03 -2.89
H -2.29 -3.68 4.38
H 3.35 3.68 0.04
C 1.74 2.90 -1.15
H -1.03 -4.57 3.76